**Deprotonation enthalpies, calculated (gas phase, 298.15 K, machine-learned potential, ±0.5 kcal/mol)**

CC(=O)NCC(C)CC#N

ion formed	atom	deprotonation enthalpy (kcal/mol)
CC(=O)[N-]CC(C)CC#N	N	349.9
CC(=O)NCC(C)[CH-]C#N	C	363.7
[CH2-]C(=O)NCC(C)CC#N	C	367.8

CN(C)CC=CC(=O)CN(C)C

ion formed	atom	deprotonation enthalpy (kcal/mol)
CN(C)[CH-]C(=O)C=CCN(C)C	C	359.0

COc1cncc(C(N)=O)c1

ion formed	atom	deprotonation enthalpy (kcal/mol)
COc1cncc(C([NH-])=O)c1	N	349.7